Computed enthalpies of isomers (isolated molecules, 298.15 K, ±0.5 kcal/mol):

C4H6N2O3S:

isomer                           enthalpy above the lowest of these (kcal/mol)
C[S@@](=O)/N=C/C=C/[N+](=O)[O-]  118.0
Cc1onnc1S(C)(=O)=O               68.9
CS(=O)(=O)c1cc(N)no1             64.5
CS(=O)(=O)CC(=O)C=[N+]=[N-]      60.0
CS(=O)(=O)c1conc1N               57.8
N#CCNS(=O)(=O)CC=O               44.0
CS(=O)(=O)c1coc(N)n1             34.3
CS(=O)(=O)c1ncoc1N               34.2
CS(=O)(=O)c1c[nH]c(O)n1          25.9
C[S@@](=O)[C@@H]1NC(=O)NC1=O     9.0
COC(=O)NC(=S)NC=O                0.0

C7H14N2O2:

isomer                 enthalpy above the lowest of these (kcal/mol)
COC(=O)C1CCN(N)CC1     37.8
CN(C)CC(=O)/C=C(\O)CN  36.8
C=CCNC(=O)OCN(C)C      31.9
CCCC(=O)N(C)CC(N)=O    0.0